Computed molecules in contact (isolated molecules, best geometry found, against the relaxed molecules far apart, machine-learned potential, ±0.4 kJ/mol)

| pair | energy gained on contact (kJ/mol) |
| --- | --- |
| S with C1=CCC=C1 | 14 |
| SC[C@@H]1CO1 with CS | 15 |
| CC(=S)CCl with CBr | 16 |
| CC=S with Nc1ccccc1 | 22 |
| C1CO1 with ClC(Cl)Cl | 23 |
| CO with c1cc[nH]c1 | 26 |
| F[C@@H](Br)CCS with Cc1ccccc1 | 27 |
| N#CCC=N with O | 30 |
| C[NH3+] with FC(F)F | 38 |
| [Cl-] with CC(C)=O | 59 |
| O=c1cc[nH]c(=O)[nH]1 with O=c1cccc[nH]1 | 69 |
| [F-] with CN | 76 |